# Calculated reaction energies (isolated molecules, 298.15 K, machine-learned potential, ±0.6 kcal/mol)

| reaction | type | ΔH (kcal/mol) |
| --- | --- | --- |
| N#CC1CCCC1=O + O ⇌ N#CC1CCCC1(O)O | hydration of the carbonyl group | -6.8 |
| CN(C)N1CCCCC1 + ClCl ⇌ CN(C)N1CCCCC1Cl + Cl | chlorination of a saturated carbon | -36.3 |
| O=Cc1cnco1 + O ⇌ OC(O)c1cnco1 | hydration of the carbonyl group | -4.0 |
| CCC1CN(N)CCO1 + ClCl ⇌ CCC1CN(N)CC(Cl)O1 + Cl | chlorination of a saturated carbon | -32.3 |
| CC(=O)C(C)C#N + C ⇌ CC#N + CCC(C)=O | exchange of groups with methane | 0.1 |